Calculated positions (bohr), relaxed molecules. Atoms in no particular order

{"atoms": ["H", "H", "H", "H", "C", "H", "H", "Br", "C", "C", "O", "C", "H", "C"],
 "positions": [[0.346, 2.108, -4.88], [0.286, 2.117, 0.62], [-0.926, -3.503, 0.672], [1.972, -0.169, -1.174], [-1.465, 2.258, -3.894], [4.935, -2.555, 6.05], [-2.993, 2.114, -5.254], [-3.517, -0.848, 3.489], [3.393, -2.328, 4.789], [1.623, -2.091, 3.377], [-1.777, 0.273, -2.145], [-0.453, -1.745, 1.622], [-1.56, 4.095, -2.951], [0.137, 0.278, -0.318]]}

Bonds of each atom but hydrogen, with their lengths:
C5: H1 2.067, H7 2.051, O11 2.664, H13 2.067
Br8: C12 3.698
C9: H6 2.005, C10 2.277
C10: C9 2.277, C12 2.740
O11: C5 2.664, C14 2.646
C12: H3 2.053, Br8 3.698, C10 2.740, C14 2.864
C14: H2 2.070, H4 2.074, O11 2.646, C12 2.864

Triple bond: C9#C10

SMILES: C#C[C@@H](Br)COC

Atoms in the order of the SMILES: C9, C10, C12, Br8, C14, O11, C5

{"atoms": ["C", "H", "H", "H", "Cl", "O", "C", "N", "H", "H", "C", "Br"],
 "positions": [[-2.466, 0.965, -0.377], [0.866, 3.05, -1.409], [0.774, -0.091, -2.578], [2.153, -5.314, 0.489], [-4.268, 2.041, -3.011], [1.529, -3.711, -0.094], [0.342, 1.113, -0.968], [2.429, -2.064, 1.783], [-2.959, 2.155, 1.219], [-3.033, -0.971, -0.002], [1.824, 0.204, 1.262], [2.809, 2.623, 3.682]]}

Bonds of each atom but hydrogen, with their lengths:
C1: Cl5 3.368, C7 2.873, H9 2.051, H10 2.052
Cl5: C1 3.368
O6: H4 1.816, N8 2.654
C7: C1 2.873, H2 2.055, H3 2.056, C11 2.828
N8: O6 2.654, C11 2.404
C11: C7 2.828, N8 2.404, Br12 3.561
Br12: C11 3.561

Double bond: N8=C11

SMILES: O/N=C(/Br)CCCl

Atoms in the order of the SMILES: O6, N8, C11, Br12, C7, C1, Cl5

{"atoms": ["H", "F", "C", "H", "H", "H", "C", "C", "O", "H", "C", "H", "F", "C", "H", "H"],
 "positions": [[-1.848, 3.387, 2.297], [1.065, -4.067, -2.812], [-0.36, 0.089, -2.889], [-2.428, 0.142, 1.904], [0.204, 0.497, -4.813], [-1.722, -3.008, -0.534], [-1.036, 1.626, 1.598], [-1.024, -2.599, -2.42], [2.291, -1.414, 2.57], [2.745, 2.467, 2.911], [-0.396, 1.914, -1.145], [0.195, 3.783, -1.74], [-2.784, -3.378, -4.126], [1.311, 1.0, 3.16], [0.813, 0.933, 5.154], [2.974, -1.372, 0.888]]}

Bonds of each atom but hydrogen, with their lengths:
F2: C8 2.583
C3: H5 2.046, C8 2.808, C11 2.525
C7: H1 2.061, H4 2.058, C11 2.831, C14 2.888
C8: F2 2.583, C3 2.808, H6 2.052, F13 2.572
O9: C14 2.671, H16 1.816
C11: C3 2.525, C7 2.831, H12 2.049
F13: C8 2.572
C14: C7 2.888, O9 2.671, H10 2.067, H15 2.056

Double bond: C3=C11

SMILES: OCC/C=C\C(F)F

Atoms in the order of the SMILES: O9, C14, C7, C11, C3, C8, F13, F2